Computed conformers (isolated molecules, atoms numbered as in the SMILES, hydrogens last, from a machine-learned potential, ±0.4 kJ/mol)

CS[C@H]1CCC[C@@H](OC[C@@]2(F)Cc3ccncc3S2)NC1

conformer,shape,energy above the lowest (kJ/mol)
1,C1-S2-C3-C4 175°; C6-C7-O8-C9 -177°; C7-O8-C9-C10 93°; O8-C9-C10-F11 -67°,0.0
2,C1-S2-C3-C4 161°; C6-C7-O8-C9 -66°; C7-O8-C9-C10 -172°; O8-C9-C10-F11 -67°,1.2
3,C1-S2-C3-C4 -70°; C6-C7-O8-C9 -67°; C7-O8-C9-C10 -174°; O8-C9-C10-F11 -67°,4.1
4,C1-S2-C3-C4 62°; C6-C7-O8-C9 -67°; C7-O8-C9-C10 -172°; O8-C9-C10-F11 67°,4.3
5,C1-S2-C3-C4 -73°; C6-C7-O8-C9 -71°; C7-O8-C9-C10 -175°; O8-C9-C10-F11 -175°,8.9

CS[C@H]1CCC[C@H](S(N)(=O)=O)CC1

conformer,shape,energy above the lowest (kJ/mol)
1,C1-S2-C3-C4 169°; C6-C7-S8-N9 63°; C7-S8-N9-H25 -123°,0.0
2,C1-S2-C3-C4 163°; C6-C7-S8-N9 62°; C7-S8-N9-H25 115°,0.3
3,C1-S2-C3-C4 63°; C6-C7-S8-N9 177°; C7-S8-N9-H25 -116°,0.6
4,C1-S2-C3-C4 163°; C6-C7-S8-N9 174°; C7-S8-N9-H25 117°,0.6
5,C1-S2-C3-C4 162°; C6-C7-S8-N9 -63°; C7-S8-N9-H25 -119°,1.4

CS[C@H]1CCC[C@@H](S(N)(=O)=O)CC1

conformer,shape,energy above the lowest (kJ/mol)
1,C1-S2-C3-C4 163°; C6-C7-S8-N9 66°; C7-S8-N9-H25 115°,0.0
2,C1-S2-C3-C4 163°; C6-C7-S8-N9 -60°; C7-S8-N9-H25 115°,1.8
3,C1-S2-C3-C4 164°; C6-C7-S8-N9 -58°; C7-S8-N9-H25 -119°,2.2
4,C1-S2-C3-C4 -73°; C6-C7-S8-N9 -171°; C7-S8-N9-H25 -121°,3.1
5,C1-S2-C3-C4 176°; C6-C7-S8-N9 63°; C7-S8-N9-H25 -122°,3.2

CS[C@H]1CCC[C@](S)(S(=O)(=O)N[C@H]2CCNCN2)C1

conformer,shape,energy above the lowest (kJ/mol)
1,C1-S2-C3-C4 82°; C6-C7-S8-H30 160°; C6-C7-S9-O10 -81°; C7-S9-N12-C13 72°; S9-N12-C13-C14 137°; S2 on C3 axial; S8 on C7 axial; S9 on C7 equatorial; N12 on C13 equatorial,0.0
2,C1-S2-C3-C4 -61°; C6-C7-S8-H30 175°; C6-C7-S9-O10 -61°; C7-S9-N12-C13 101°; S9-N12-C13-C14 91°; S2 on C3 equatorial; S8 on C7 equatorial; S9 on C7 axial; N12 on C13 axial,10.3
3,C1-S2-C3-C4 -178°; C6-C7-S8-H30 -176°; C6-C7-S9-O10 170°; C7-S9-N12-C13 72°; S9-N12-C13-C14 52°; S2 on C3 axial; S8 on C7 axial; S9 on C7 equatorial; N12 on C13 equatorial,12.6
4,C1-S2-C3-C4 163°; C6-C7-S8-H30 -57°; C6-C7-S9-O10 59°; C7-S9-N12-C13 132°; S9-N12-C13-C14 -75°,13.8
5,C1-S2-C3-C4 168°; C6-C7-S8-H30 -61°; C6-C7-S9-O10 -168°; C7-S9-N12-C13 -150°; S9-N12-C13-C14 92°; S2 on C3 equatorial; S8 on C7 equatorial; S9 on C7 axial; N12 on C13 axial,16.6

CS[C@H]1CCC[C@](S)(S(=O)(=O)N[C@@H]2CCNCN2)C1

conformer,shape,energy above the lowest (kJ/mol)
1,C1-S2-C3-C4 63°; C6-C7-S8-H30 -60°; C6-C7-S9-O10 67°; C7-S9-N12-C13 111°; S9-N12-C13-C14 -169°,0.0
2,C1-S2-C3-C4 63°; C6-C7-S8-H30 171°; C6-C7-S9-O10 -58°; C7-S9-N12-C13 106°; S9-N12-C13-C14 -168°,1.4
3,C1-S2-C3-C4 177°; C6-C7-S8-H30 176°; C6-C7-S9-O10 -55°; C7-S9-N12-C13 106°; S9-N12-C13-C14 -168°,4.7
4,C1-S2-C3-C4 61°; C6-C7-S8-H30 178°; C6-C7-S9-O10 -71°; C7-S9-N12-C13 -96°; S9-N12-C13-C14 -117°,11.1
5,C1-S2-C3-C4 72°; C6-C7-S8-H30 -46°; C6-C7-S9-O10 -176°; C7-S9-N12-C13 108°; S9-N12-C13-C14 -159°,15.2

CS[C@H]1CCC[C@@](S)(S(=O)(=O)N[C@H]2CCNCN2)C1

conformer,shape,energy above the lowest (kJ/mol)
1,C1-S2-C3-C4 171°; C6-C7-S8-H30 41°; C6-C7-S9-O10 39°; C7-S9-N12-C13 73°; S9-N12-C13-C14 135°; S2 on C3 equatorial; S8 on C7 axial; S9 on C7 equatorial; N12 on C13 equatorial,0.0
2,C1-S2-C3-C4 68°; C6-C7-S8-H30 58°; C6-C7-S9-O10 -53°; C7-S9-N12-C13 108°; S9-N12-C13-C14 84°; S2 on C3 equatorial; S8 on C7 axial; S9 on C7 equatorial; N12 on C13 equatorial,2.2
3,C1-S2-C3-C4 169°; C6-C7-S8-H30 58°; C6-C7-S9-O10 -54°; C7-S9-N12-C13 108°; S9-N12-C13-C14 84°; S2 on C3 equatorial; S8 on C7 axial; S9 on C7 equatorial; N12 on C13 equatorial,9.7
4,C1-S2-C3-C4 69°; C6-C7-S8-H30 173°; C6-C7-S9-O10 67°; C7-S9-N12-C13 124°; S9-N12-C13-C14 163°; S2 on C3 equatorial; S8 on C7 axial; S9 on C7 equatorial; N12 on C13 equatorial,11.3
5,C1-S2-C3-C4 -64°; C6-C7-S8-H30 37°; C6-C7-S9-O10 47°; C7-S9-N12-C13 -112°; S9-N12-C13-C14 151°; S2 on C3 equatorial; S8 on C7 axial; S9 on C7 equatorial; N12 on C13 equatorial,13.7